# Calculated proton affinities of COOCC(=O)C[N+](=O)[O-] (gas phase, 298.15 K, ±0.5 kcal/mol)

ion formed: atom; proton affinity (kcal/mol)
COOCC(=[OH+])C[N+](=O)[O-]: O; 191.3
CO[OH+]CC(=O)C[N+](=O)[O-]: O; 180.7